Calculated positions (bohr) and forces (hartree/bohr, ±0.00018), distorted molecules. Atoms in the order of the SMILES, hydrogens last

C[Si](C)(C)c1ccc(O)s1

Energy above the relaxed shape: 0.1177 hartree

C1: at (-1.638, 4.021, -1.139); force (-0.0108, 0.0511, 0.0158)
Si2: at (-1.328, 1.449, 1.141); force (0.0001, -0.0246, -0.0373)
C3: at (0.083, 2.775, 3.970); force (0.0248, -0.0763, 0.0141)
C4: at (-4.579, -0.051, 1.452); force (0.1042, 0.0225, 0.1575)
C5: at (0.979, -1.029, -0.373); force (-0.0776, 0.1080, 0.0073)
C6: at (1.751, -0.777, -2.782); force (0.0359, -0.0446, 0.0094)
C7: at (3.323, -2.853, -3.549); force (-0.0036, -0.0170, 0.0355)
C8: at (3.337, -4.494, -1.624); force (0.0036, -0.1024, 0.0691)
O9: at (4.546, -7.138, -1.310); force (-0.0522, 0.0800, 0.0230)
S10: at (1.277, -3.611, 1.190); force (0.0612, -0.0661, -0.0380)
H11: at (-3.031, 5.527, -0.343); force (0.0248, -0.0231, -0.0105)
H12: at (-2.346, 3.612, -2.947); force (-0.0147, -0.0148, -0.0240)
H13: at (0.135, 5.006, -1.573); force (-0.0007, -0.0002, 0.0088)
H14: at (1.955, 3.448, 3.565); force (0.0043, 0.0108, 0.0021)
H15: at (-1.099, 3.874, 5.013); force (-0.0288, 0.0466, 0.0237)
H16: at (0.316, 1.107, 5.335); force (0.0041, 0.0170, -0.0174)
H17: at (-5.699, 1.331, 2.271); force (-0.0273, 0.0294, 0.0151)
H18: at (-4.440, -1.565, 2.947); force (-0.0044, 0.0090, -0.0199)
H19: at (-5.272, -0.603, -0.064); force (-0.0617, -0.0563, -0.1416)
H20: at (1.836, 0.736, -3.936); force (-0.0132, 0.0573, -0.0271)
H21: at (4.692, -3.130, -4.974); force (0.0026, 0.0061, -0.0230)
H22: at (5.414, -7.176, -2.814); force (0.0295, -0.0123, -0.0427)

Bond to hydrogen, length, relaxed length, force on H away from its neighbour:
C1–H11 2.200 2.062 -0.0353
C1–H12 1.984 2.061 0.0302
C1–H13 2.074 2.062 -0.0025
C3–H14 2.030 2.060 0.0071
C3–H15 1.922 2.063 0.0572
C3–H16 2.168 2.062 -0.0236
C4–H17 1.958 2.062 0.0427
C4–H18 2.132 2.063 -0.0206
C4–H19 1.756 2.059 0.1643
C6–H20 1.905 2.042 0.0613
C7–H21 1.995 2.040 0.0174
O9–H22 1.737 1.814 0.0520

C=C(CO/C=C/C1CC1)C(F)F

Energy above the relaxed shape: 0.0635 hartree

C1: at (-1.215, 5.058, -4.600); force (0.0317, -0.1362, 0.0260)
C2: at (-0.745, 2.410, -4.849); force (-0.0013, 0.0830, 0.0419)
C3: at (-0.049, 0.811, -2.623); force (-0.0182, -0.0017, 0.0230)
O4: at (-0.093, 2.338, -0.373); force (0.0064, -0.0346, 0.0249)
C5: at (0.533, 0.921, 1.884); force (-0.0129, 0.0738, -0.0108)
C6: at (0.988, -1.512, 2.119); force (0.0105, 0.0230, 0.0483)
C7: at (1.709, -2.656, 4.633); force (-0.0414, 0.0283, -0.0261)
C8: at (-0.411, -3.966, 5.932); force (-0.0097, -0.0979, 0.0302)
C9: at (0.502, -1.597, 7.066); force (0.0292, -0.0320, -0.0309)
C10: at (-0.798, 1.147, -7.277); force (-0.0473, 0.0280, -0.0325)
F11: at (1.305, -0.012, -7.788); force (0.0475, -0.0175, -0.0100)
F12: at (-2.581, -0.710, -7.284); force (-0.0127, -0.0062, 0.0017)
H13: at (-1.659, 5.894, -6.230); force (-0.0177, 0.0447, -0.0544)
H14: at (-0.997, 5.805, -2.774); force (-0.0025, 0.0163, 0.0137)
H15: at (-1.425, -0.786, -2.436); force (0.0079, 0.0113, -0.0015)
H16: at (1.808, -0.022, -2.685); force (0.0094, -0.0035, -0.0116)
H17: at (0.596, 2.381, 3.485); force (-0.0014, -0.0297, -0.0254)
H18: at (1.057, -2.671, 0.585); force (-0.0012, -0.0328, -0.0408)
H19: at (3.596, -3.319, 4.530); force (0.0115, -0.0131, 0.0140)
H20: at (-2.450, -4.148, 5.150); force (0.0435, 0.0087, 0.0092)
H21: at (0.228, -5.945, 6.996); force (-0.0212, 0.0549, -0.0273)
H22: at (-0.742, -0.160, 6.778); force (-0.0248, 0.0451, -0.0001)
H23: at (1.719, -1.634, 8.621); force (0.0075, 0.0013, 0.0242)
H24: at (-1.310, 2.490, -8.854); force (0.0071, -0.0132, 0.0143)

Bond to hydrogen, length, relaxed length, force on H away from its neighbour:
C1–H13 1.885 2.043 0.0710
C1–H14 1.985 2.037 0.0185
C3–H15 2.116 2.067 -0.0138
C3–H16 2.036 2.069 0.0104
C5–H17 2.168 2.044 -0.0388
C6–H18 1.924 2.045 0.0522
C7–H19 2.003 2.045 0.0145
C8–H20 2.191 2.040 -0.0445
C8–H21 2.336 2.040 -0.0647
C9–H22 1.922 2.039 0.0498
C9–H23 1.975 2.038 0.0237
C10–H24 2.134 2.056 -0.0206

Cc1ccc([C@@H]2C[C@@H]2/C=C/[C@H]2CO2)cc1

Energy above the relaxed shape: 0.0216 hartree

C1: at (8.337, 1.924, 1.299); force (0.0160, -0.0105, -0.0253)
C2: at (5.865, 1.621, -0.083); force (0.0100, -0.0053, -0.0034)
C3: at (5.055, -0.773, -0.766); force (-0.0178, -0.0026, -0.0101)
C4: at (2.735, -1.109, -2.064); force (0.0220, 0.0058, 0.0146)
C5: at (1.302, 0.953, -2.687); force (-0.0236, 0.0384, -0.0050)
C6: at (-1.250, 0.666, -3.975); force (0.0608, -0.0207, -0.0289)
C7: at (-3.386, 2.356, -3.555); force (-0.0154, 0.0261, -0.0260)
C8: at (-3.448, -0.248, -2.595); force (-0.0529, -0.0495, 0.0030)
C9: at (-3.388, -0.599, 0.100); force (-0.0132, -0.0517, 0.0521)
C10: at (-4.568, -2.551, 1.410); force (0.0059, 0.0339, -0.0369)
C11: at (-4.489, -2.847, 4.148); force (0.0029, -0.0073, -0.0145)
C12: at (-6.467, -4.049, 5.597); force (-0.0401, -0.0029, -0.0133)
O13: at (-4.245, -5.407, 5.075); force (0.0031, -0.0038, 0.0004)
C14: at (2.172, 3.434, -2.087); force (-0.0081, -0.0360, -0.0010)
C15: at (4.400, 3.685, -0.790); force (0.0051, 0.0105, 0.0026)
H16: at (9.723, 0.437, 0.671); force (-0.0148, 0.0134, 0.0077)
H17: at (8.072, 1.746, 3.279); force (-0.0012, -0.0022, 0.0196)
H18: at (9.241, 3.740, 0.933); force (-0.0036, 0.0004, -0.0003)
H19: at (6.216, -2.383, -0.312); force (0.0004, -0.0036, 0.0012)
H20: at (2.020, -2.936, -2.512); force (-0.0003, -0.0126, -0.0019)
H21: at (-1.019, -0.207, -5.874); force (-0.0056, 0.0111, 0.0133)
H22: at (-4.552, 2.725, -5.196); force (0.0004, 0.0043, 0.0033)
H23: at (-3.180, 3.907, -2.264); force (-0.0007, 0.0014, 0.0055)
H24: at (-4.752, -1.692, -3.549); force (0.0216, 0.0261, 0.0108)
H25: at (-2.170, 0.572, 1.237); force (0.0031, 0.0084, -0.0001)
H26: at (-5.798, -3.854, 0.397); force (0.0033, 0.0004, -0.0002)
H27: at (-3.317, -1.546, 5.083); force (0.0151, 0.0154, 0.0141)
H28: at (-6.773, -3.449, 7.510); force (0.0018, -0.0009, 0.0089)
H29: at (-8.267, -4.644, 4.611); force (0.0247, 0.0031, 0.0098)
H30: at (1.048, 5.049, -2.548); force (-0.0035, 0.0057, -0.0037)
H31: at (5.017, 5.567, -0.351); force (0.0051, 0.0054, 0.0038)

Bond to hydrogen, length, relaxed length, force on H away from its neighbour:
C1–H16 2.128 2.057 -0.0213
C1–H17 2.006 2.062 0.0197
C1–H18 2.061 2.058 -0.0012
C3–H19 2.036 2.047 0.0033
C4–H20 2.012 2.044 0.0120
C6–H21 2.103 2.045 -0.0172
C7–H22 2.047 2.040 -0.0021
C7–H23 2.028 2.041 0.0045
C8–H24 2.167 2.044 -0.0351
C9–H25 2.037 2.053 0.0066
C10–H26 2.058 2.049 -0.0021
C11–H27 1.985 2.050 0.0256
C12–H28 2.028 2.045 0.0079
C12–H29 2.137 2.047 -0.0262
C14–H30 2.021 2.044 0.0073
C15–H31 2.029 2.047 0.0074

C#C[C@@H]1N[C@@H]1O

Energy above the relaxed shape: 0.1556 hartree

C1: at (-2.809, 3.555, -0.263); force (0.0298, -0.0768, 0.0229)
C2: at (-2.137, 1.406, 0.261); force (0.0118, 0.0414, -0.0291)
C3: at (-0.581, -0.803, 0.536); force (-0.2510, -0.0696, -0.0004)
N4: at (1.330, -0.773, 1.986); force (0.1837, -0.0717, 0.1229)
C5: at (1.278, -1.928, -0.820); force (0.1008, 0.1627, -0.0451)
O6: at (2.742, 0.025, -2.386); force (-0.0246, -0.0098, 0.0205)
H7: at (-3.863, 4.943, -0.961); force (-0.0342, 0.0548, -0.0183)
H8: at (-2.022, -2.420, 0.875); force (0.0058, 0.0199, 0.0032)
H9: at (1.978, -2.573, 3.483); force (-0.0425, 0.0691, -0.0579)
H10: at (2.245, -3.515, -1.029); force (0.0157, -0.0777, -0.0093)
H11: at (2.307, 1.773, -1.747); force (0.0047, -0.0421, -0.0094)

Bond to hydrogen, length, relaxed length, force on H away from its neighbour:
C1–H7 1.877 2.005 0.0665
C3–H8 2.192 2.044 -0.0180
N4–H9 2.429 1.912 -0.0982
C5–H10 1.870 2.041 0.0751
O6–H11 1.911 1.820 -0.0427

FC(F)(F)c1ccc(/C=C/C=C/S)cc1

Energy above the relaxed shape: 0.0756 hartree

F1: at (2.118, -7.126, 6.266); force (0.0058, 0.0168, -0.0395)
C2: at (3.022, -6.775, 3.727); force (0.0606, -0.0627, 0.0907)
F3: at (5.615, -6.427, 4.127); force (-0.0317, -0.0077, -0.0109)
F4: at (2.711, -9.101, 2.781); force (0.0004, 0.0185, -0.0115)
C5: at (1.991, -4.683, 2.452); force (0.0000, 0.0204, 0.0003)
C6: at (3.165, -2.392, 2.458); force (-0.0201, -0.0017, -0.0262)
C7: at (1.983, -0.480, 1.150); force (0.0256, 0.0440, 0.0038)
C8: at (-0.280, -0.691, 0.059); force (-0.1181, -0.0402, 0.0005)
C9: at (-1.878, 1.369, -1.041); force (0.0619, 0.0256, -0.0045)
C10: at (-0.948, 3.740, -1.693); force (-0.0169, -0.0468, 0.0010)
C11: at (-2.386, 5.508, -3.126); force (0.0401, 0.0640, -0.0100)
C12: at (-1.340, 7.888, -3.884); force (-0.0172, -0.0824, 0.0399)
S13: at (-3.007, 10.204, -5.257); force (0.0129, 0.0442, -0.0143)
C14: at (-1.796, -3.166, 0.491); force (0.1231, 0.1069, -0.0062)
C15: at (-0.389, -4.954, 1.521); force (-0.0550, -0.0783, 0.0085)
H16: at (4.943, -2.055, 3.156); force (0.0364, 0.0009, 0.0204)
H17: at (2.777, 1.419, 1.053); force (0.0084, -0.0073, 0.0034)
H18: at (-3.703, 0.912, -1.655); force (-0.0253, -0.0092, -0.0032)
H19: at (1.013, 4.057, -1.298); force (0.0064, 0.0100, 0.0012)
H20: at (-4.314, 5.117, -3.569); force (-0.0102, -0.0039, -0.0027)
H21: at (0.578, 8.316, -3.265); force (-0.0054, 0.0027, -0.0059)
H22: at (-5.101, 9.040, -5.755); force (-0.0189, -0.0163, -0.0018)
H23: at (-3.426, -3.249, -0.396); force (-0.0804, -0.0132, -0.0317)
H24: at (-1.380, -6.820, 1.769); force (0.0176, 0.0159, -0.0015)

Bond to hydrogen, length, relaxed length, force on H away from its neighbour:
C6–H16 1.940 2.040 0.0409
C7–H17 2.061 2.042 -0.0037
C9–H18 1.979 2.051 0.0264
C10–H19 2.025 2.049 0.0080
C11–H20 2.017 2.048 0.0111
C12–H21 2.060 2.048 -0.0062
S13–H22 2.447 2.528 0.0243
C14–H23 1.858 2.045 0.0863
C15–H24 2.127 2.042 -0.0223

C[S@@](=O)CC(=O)/N=C/Br

Energy above the relaxed shape: 0.0250 hartree

C1: at (-1.217, 4.038, -1.001); force (-0.0170, -0.0424, -0.0075)
S2: at (1.693, 2.615, 0.007); force (-0.0065, 0.0076, -0.0151)
O3: at (1.227, 1.714, 2.573); force (0.0000, -0.0064, 0.0288)
C4: at (1.576, -0.181, -1.934); force (-0.0562, 0.0016, -0.0085)
C5: at (-0.655, -2.010, -0.851); force (-0.0271, 0.0330, -0.0370)
O6: at (-2.953, -1.633, -1.379); force (0.0838, -0.0221, 0.0249)
N7: at (0.403, -4.046, 0.590); force (-0.0176, 0.0221, -0.0576)
C8: at (0.328, -3.760, 2.888); force (-0.0262, 0.0026, 0.0572)
Br9: at (1.157, -6.541, 4.932); force (0.0071, -0.0015, 0.0069)
H10: at (-1.017, 4.621, -2.904); force (0.0035, 0.0054, -0.0223)
H11: at (-2.866, 2.678, -0.881); force (0.0224, 0.0145, 0.0026)
H12: at (-1.523, 5.649, 0.093); force (-0.0033, 0.0237, 0.0224)
H13: at (3.362, -1.036, -1.756); force (0.0206, -0.0138, 0.0000)
H14: at (1.197, 0.532, -3.893); force (0.0021, -0.0139, 0.0155)
H15: at (-0.586, -2.193, 3.962); force (0.0146, -0.0102, -0.0105)

Bond to hydrogen, length, relaxed length, force on H away from its neighbour:
C1–H10 2.000 2.057 0.0231
C1–H11 2.141 2.054 -0.0263
C1–H12 1.971 2.054 0.0323
C4–H13 1.988 2.053 0.0244
C4–H14 2.119 2.057 -0.0194
C8–H15 2.108 2.049 -0.0193